Distorted molecules: computed positions (Å), displacements from the relaxed shape (Å), forces (kJ/mol/Å, ±0.9) and work on the way back, half of force times distance (kJ/mol); atoms in the order of the SMILES, hydrogens last

## C[S@@](=O)[C@@H](CO)N=O

atom x y z dx dy dz Fx Fy Fz work
C1 0.194 1.859 -0.660 0.000 0.000 0.000 0.8 -4.7 0.2 0.0
S2 -1.157 0.695 -0.456 0.000 0.000 0.000 -70.2 88.4 13.0 0.0
O3 -1.210 -0.088 -1.718 0.000 0.000 0.000 15.6 -21.4 5.1 0.0
C4 -0.371 -0.436 0.778 0.000 0.000 0.000 -132.1 86.0 -40.4 0.0
C5 0.492 -1.282 -0.065 -0.120 0.098 -0.155 424.1 -337.2 613.3 89.5
O6 -0.067 -2.382 -0.620 0.000 0.000 0.000 -125.0 29.7 -163.0 0.0
N7 0.312 0.399 1.784 0.000 0.000 0.000 33.9 -7.4 -11.5 0.0
O8 -0.385 0.658 2.738 0.000 0.000 0.000 -4.6 -10.7 -15.4 0.0
H9 1.105 1.332 -0.930 0.000 0.000 0.000 1.5 1.3 -0.5 0.0
H10 0.331 2.435 0.252 0.000 0.000 0.000 -0.8 0.7 1.1 0.0
H11 -0.120 2.505 -1.475 0.000 0.000 0.000 -0.2 -0.1 -1.0 0.0
H12 -1.197 -0.983 1.236 0.000 0.000 0.000 8.4 -6.0 -5.7 0.0
H13 1.295 -0.816 -0.552 0.000 0.000 0.000 52.3 96.2 -136.0 0.0
H14 1.208 -1.870 0.858 0.000 0.000 0.000 -144.8 167.6 -198.3 0.0
H15 -0.552 -1.929 -1.323 0.000 0.000 0.000 -58.7 -82.4 -61.2 0.0

Sum of the work: 89.5 kJ/mol. Energy above the relaxed shape: 103.8 kJ/mol

## O=C1CCC[C@@H]1c1ccccc1

atom x y z dx dy dz Fx Fy Fz work
O1 1.768 0.499 1.640 -0.135 -0.050 0.032 149.9 140.8 -259.5 17.8
C2 1.791 0.751 0.433 0.115 0.048 -0.003 -388.9 -144.2 117.9 26.0
C3 2.375 1.822 -0.549 0.061 0.067 -0.092 15.9 -109.3 428.6 22.9
C4 1.861 1.402 -1.832 -0.026 0.030 0.040 231.9 -115.6 -358.2 11.9
C5 0.445 0.751 -1.590 -0.068 0.022 0.072 342.2 -104.6 -703.5 38.1
C6 0.683 -0.096 -0.545 -0.024 0.039 -0.128 -193.1 236.6 771.6 42.5
C7 -0.497 -0.555 0.334 0.015 0.072 0.021 380.8 -169.0 45.7 2.7
C8 -0.281 -1.476 1.356 0.077 -0.033 -0.082 -122.3 -148.3 330.3 15.8
C9 -1.444 -2.000 2.148 0.023 -0.086 0.020 318.4 325.2 -491.7 15.2
C10 -2.645 -1.631 1.698 0.105 -0.050 -0.008 -499.6 148.3 -76.0 29.6
C11 -2.964 -0.731 0.590 -0.051 0.044 0.003 609.9 -221.9 224.2 20.1
C12 -1.754 -0.321 0.006 0.047 -0.021 0.109 -537.7 402.9 -459.3 41.9
H13 3.404 1.664 -0.206 0.017 -0.143 0.078 32.0 110.7 -103.4 11.7
H14 1.892 2.739 -0.230 0.006 0.021 -0.061 54.0 44.8 30.0 0.3
H15 2.040 2.255 -2.574 0.185 0.035 -0.022 -107.4 -117.8 70.4 12.8
H16 2.585 0.583 -2.223 0.007 -0.054 0.065 -121.3 100.5 39.0 1.9
H17 0.246 0.107 -2.563 0.079 -0.054 -0.039 -41.2 186.6 158.3 9.8
H18 -0.090 1.567 -1.403 0.131 0.054 0.055 -323.4 263.8 53.1 12.6
H19 1.227 -0.879 -0.662 -0.083 0.127 0.048 315.2 -495.5 -175.3 48.8
H20 0.673 -1.799 1.823 0.037 -0.101 0.047 -37.1 56.7 -109.8 6.1
H21 -1.358 -2.595 2.949 -0.029 -0.053 -0.048 60.5 -194.2 254.0 1.8
H22 -3.521 -1.934 2.271 0.092 0.018 0.031 11.7 -30.4 -1.0 -0.2
H23 -3.822 -0.439 0.125 0.084 0.075 -0.121 -243.0 32.6 -39.7 6.6
H24 -1.984 0.438 -0.980 -0.034 0.119 -0.003 92.1 -198.7 254.3 13.8

Sum of the work: 410.3 kJ/mol. Energy above the relaxed shape: 415.1 kJ/mol

## C=CC/C=C\O[C@@H](C=C)c1ccccc1

atom x y z dx dy dz Fx Fy Fz work
C1 2.272 -2.627 0.288 -0.024 0.033 -0.102 -38.6 -255.3 482.2 28.3
C2 1.506 -3.025 1.435 -0.074 -0.095 -0.045 1049.2 121.5 -225.4 39.5
C3 0.235 -2.794 1.509 0.156 0.060 -0.075 -1196.2 -39.0 469.4 112.1
C4 -0.497 -2.760 0.280 0.121 -0.119 0.002 -415.4 869.3 -208.9 77.1
C5 -1.258 -1.346 -0.160 -0.020 0.169 -0.093 358.9 -662.1 306.6 73.8
O6 -1.434 -0.446 0.803 -0.091 0.010 0.014 184.7 83.6 98.5 7.3
C7 -1.419 0.917 0.294 0.105 0.117 0.155 -356.0 -459.0 -610.6 92.9
C8 -2.057 1.773 1.190 -0.220 -0.025 -0.019 1002.2 -94.5 384.0 112.7
C9 -3.040 2.494 1.102 -0.104 -0.053 -0.111 -794.1 569.2 2.9 -26.0
C10 -0.267 1.361 -0.621 0.022 0.156 0.016 -85.3 57.9 -8.5 -3.5
C11 -0.464 2.146 -1.731 -0.054 0.090 0.003 314.5 -78.3 80.0 11.9
C12 0.774 2.412 -2.405 0.055 -0.060 0.024 -299.8 455.9 -371.2 26.4
C13 1.995 2.082 -2.051 0.015 0.048 -0.016 -465.4 -512.6 758.8 21.9
C14 2.170 1.090 -0.921 0.067 -0.091 0.023 94.7 619.3 -774.8 33.9
C15 1.055 0.981 -0.410 0.080 0.213 -0.165 -708.9 -668.8 989.7 181.2
H16 3.353 -2.822 0.490 -0.021 -0.091 0.088 -87.9 55.0 -117.3 6.7
H17 1.711 -2.431 -0.580 -0.111 -0.072 -0.044 18.2 43.8 -116.8 0.0
H18 2.083 -3.175 2.353 -0.013 0.045 -0.036 -15.1 -31.9 -30.9 0.1
H19 -0.261 -1.926 2.229 -0.075 0.125 -0.045 187.4 -151.3 -160.4 12.9
H20 -0.409 -3.730 2.199 -0.130 0.048 0.155 179.7 180.7 -149.3 18.9
H21 -0.728 -3.436 -0.438 -0.111 0.008 0.009 10.7 -236.3 -166.4 2.3
H22 -1.667 -1.170 -1.123 0.053 0.217 -0.093 -43.2 2.5 -75.7 -2.6
H23 -2.331 0.511 -0.563 0.043 -0.221 -0.014 176.3 242.8 124.9 23.9
H24 -0.995 2.123 2.002 0.092 0.223 0.017 -341.7 -81.8 -152.7 26.1
H25 -3.196 3.290 1.889 -0.080 0.009 -0.095 2.2 -94.8 -101.1 -4.3
H26 -3.892 2.461 0.325 -0.207 0.015 -0.113 161.8 -31.8 108.4 23.1
H27 -1.342 2.595 -2.018 0.048 0.198 0.023 -185.1 66.5 -66.0 -1.4
H28 0.755 3.248 -3.338 0.139 0.117 -0.058 -25.2 -243.4 232.4 22.7
H29 2.701 2.215 -2.590 -0.157 -0.137 -0.011 837.4 229.7 -634.2 78.0
H30 3.020 0.802 -0.566 -0.060 -0.030 0.071 466.6 -187.9 169.8 5.2
H31 1.038 0.130 0.587 -0.034 0.035 -0.008 13.5 231.5 -237.4 -4.8

Sum of the work: 996.2 kJ/mol. Energy above the relaxed shape: 1094.8 kJ/mol

## C=C/C=C/C(=C)O

atom x y z dx dy dz Fx Fy Fz work
C1 -2.133 2.269 -0.759 0.012 -0.003 0.035 -128.2 172.3 -281.6 6.0
C2 -1.199 1.413 -1.091 -0.017 0.033 -0.033 141.6 -169.7 163.3 6.7
C3 -0.547 0.561 -0.068 0.006 0.004 -0.023 -76.8 58.4 34.1 0.5
C4 0.400 -0.344 -0.338 -0.010 -0.005 -0.017 21.7 9.4 -91.3 -0.6
C5 1.034 -1.177 0.646 -0.020 -0.003 -0.030 125.2 -112.0 86.4 2.4
C6 2.020 -2.080 0.366 0.009 -0.015 -0.008 -152.3 136.8 9.9 1.8
O7 0.605 -0.971 1.938 0.011 -0.006 -0.006 -41.1 36.7 -64.4 0.1
H8 -2.477 2.408 0.210 0.025 -0.013 -0.006 -44.4 14.0 155.6 1.1
H9 -2.617 2.886 -1.573 -0.025 0.019 0.003 53.6 -67.9 112.6 1.1
H10 -0.848 1.260 -2.076 -0.008 0.012 0.003 11.1 8.6 -98.2 0.1
H11 -0.888 0.673 0.978 -0.005 -0.007 -0.002 20.3 -2.8 -66.6 0.0
H12 0.756 -0.466 -1.371 0.004 0.007 -0.031 -16.1 -1.1 48.9 0.8
H13 2.467 -2.694 1.100 -0.011 -0.016 -0.032 32.0 -41.1 69.8 1.0
H14 2.340 -2.180 -0.631 0.009 0.001 0.017 29.0 -14.6 -92.6 0.7
H15 1.079 -1.553 2.523 0.012 -0.002 -0.017 24.3 -26.9 14.0 -0.1

Sum of the work: 21.5 kJ/mol. Energy above the relaxed shape: 21.9 kJ/mol

## CC/C=C/[C@@H](C=O)CC

atom x y z dx dy dz Fx Fy Fz work
C1 -1.485 -3.237 -0.271 0.016 0.006 -0.037 30.5 169.6 175.0 2.5
C2 -0.585 -2.336 0.588 -0.010 0.025 -0.013 168.0 -140.1 9.0 2.6
C3 -0.102 -1.130 -0.134 0.011 0.029 0.025 37.5 -191.4 -144.3 4.4
C4 -0.362 0.086 0.246 -0.042 -0.019 0.032 133.0 264.5 -105.4 7.0
C5 0.109 1.369 -0.529 -0.006 0.054 0.035 2.3 -253.3 -118.5 8.9
C6 -1.140 1.960 -1.124 -0.008 -0.004 0.006 167.7 -324.8 -24.8 0.1
O7 -1.471 3.039 -0.909 0.043 -0.035 -0.054 -163.0 587.3 132.6 17.4
C8 0.941 2.330 0.301 0.004 0.037 0.035 130.1 73.8 -187.2 1.7
C9 2.309 1.682 0.719 0.042 -0.021 0.010 4.2 229.3 -126.6 3.0
H10 -2.372 -2.714 -0.535 0.024 -0.020 -0.011 -64.0 44.3 -44.4 1.0
H11 -0.969 -3.567 -1.098 0.034 0.010 0.045 92.4 -75.4 -190.9 3.1
H12 -1.759 -4.038 0.337 0.050 0.088 0.012 -50.3 -151.0 71.2 7.5
H13 -1.106 -2.058 1.476 -0.024 -0.017 -0.036 -38.9 32.0 64.6 1.0
H14 0.329 -2.958 0.959 0.036 -0.010 0.050 -136.1 90.2 -68.1 4.6
H15 0.416 -1.331 -1.100 -0.005 0.018 -0.012 -27.5 27.0 73.0 0.1
H16 -0.826 0.242 1.176 0.026 -0.061 0.035 -70.3 35.2 99.9 0.2
H17 0.680 0.988 -1.475 -0.015 0.020 -0.048 -57.2 50.8 157.5 2.8
H18 -1.792 1.423 -1.778 -0.083 0.099 0.046 -14.7 -160.2 -73.1 9.0
H19 0.418 2.568 1.203 0.070 -0.030 0.071 -44.3 39.6 44.5 0.6
H20 1.081 3.313 -0.339 -0.018 0.114 -0.019 -17.0 -179.4 141.4 11.4
H21 2.849 2.465 1.296 0.016 0.046 -0.005 -22.8 -72.7 -8.2 1.8
H22 2.972 1.462 -0.163 0.096 0.036 -0.010 -83.1 -12.6 79.7 4.6
H23 2.088 0.834 1.317 -0.033 0.028 0.006 23.4 -82.8 43.0 1.4

Sum of the work: 96.6 kJ/mol. Energy above the relaxed shape: 98.3 kJ/mol